## Heats of reaction (calculated, gas phase, 298.15 K, ±0.8 kcal/mol)

{"reaction": "ethane, CC + CCNc1cccc(C(F)(F)F)c1 = CCCNc1cccc(C(F)(F)F)c1 + methane, C", "type": "reverse of the exchange of groups with methane", "heat_of_reaction_kcal_per_mol": -2.6}
{"reaction": "CCC(Cl)Nc1cccc(C(F)(F)F)c1 + hydrogen chloride, Cl = CCCNc1cccc(C(F)(F)F)c1 + chlorine, ClCl", "type": "reverse of the chlorination of a saturated carbon", "heat_of_reaction_kcal_per_mol": 34.3}
{"reaction": "FC(F)(F)c1cccc(NCCCCl)c1 + hydrogen chloride, Cl = CCCNc1cccc(C(F)(F)F)c1 + chlorine, ClCl", "type": "reverse of the chlorination of a saturated carbon", "heat_of_reaction_kcal_per_mol": 29.4}
{"reaction": "CCCNc1cc(Cl)cc(C(F)(F)F)c1 + hydrogen chloride, Cl = CCCNc1cccc(C(F)(F)F)c1 + chlorine, ClCl", "type": "reverse of the chlorination of the aromatic ring", "heat_of_reaction_kcal_per_mol": 29.0}
{"reaction": "NC(=O)C1(C(=O)OCCl)CNC(OC(F)(F)F)C1 + hydrogen chloride, Cl = COC(=O)C1(C(N)=O)CNC(OC(F)(F)F)C1 + chlorine, ClCl", "type": "reverse of the chlorination of a saturated carbon", "heat_of_reaction_kcal_per_mol": 26.3}
{"reaction": "methanol, CO + NC(=O)C1(C(=O)O)CNC(OC(F)(F)F)C1 = COC(=O)C1(C(N)=O)CNC(OC(F)(F)F)C1 + water, O", "type": "reverse of the hydrolysis of the C(=O)-O bond", "heat_of_reaction_kcal_per_mol": -4.5}
{"reaction": "COC(=O)C1(C(=O)O)CNC(OC(F)(F)F)C1 + ammonia, N = COC(=O)C1(C(N)=O)CNC(OC(F)(F)F)C1 + water, O", "type": "reverse of the hydrolysis of the C(=O)-N bond", "heat_of_reaction_kcal_per_mol": -4.9}
{"reaction": "CC1(C(N)=O)CNC(OC(F)(F)F)C1 + methyl formate, COC=O = COC(=O)C1(C(N)=O)CNC(OC(F)(F)F)C1 + methane, C", "type": "reverse of the exchange of groups with methane", "heat_of_reaction_kcal_per_mol": -7.7}
{"reaction": "CN1CCC(C(O)C#N)CC1=O = CN1CCC(C=O)CC1=O + hydrogen cyanide, C#N", "type": "reverse of the addition of hydrogen cyanide to the carbonyl group", "heat_of_reaction_kcal_per_mol": 13.9}
{"reaction": "COC(O)C1CCN(C)C(=O)C1 = CN1CCC(C=O)CC1=O + methanol, CO", "type": "reverse of the addition of methanol to the carbonyl group", "heat_of_reaction_kcal_per_mol": 12.8}
{"reaction": "CN1CCC(C(O)O)CC1=O = CN1CCC(C=O)CC1=O + water, O", "type": "reverse of the hydration of the carbonyl group", "heat_of_reaction_kcal_per_mol": 8.0}
{"reaction": "CN=CC1CCN(C)C(=O)C1 + water, O = CN1CCC(C=O)CC1=O + methylamine, CN", "type": "reverse of the imine formation with methylamine", "heat_of_reaction_kcal_per_mol": 5.3}
{"reaction": "CCc1ccc2cc(NC(C)=O)oc2c1 = C=Cc1ccc2cc(NC(C)=O)oc2c1 + hydrogen, [H][H]", "type": "reverse of the hydrogenation of the C=C bond", "heat_of_reaction_kcal_per_mol": 27.8}
{"reaction": "CC(=O)Nc1cc2ccc(C(Br)CBr)cc2o1 = C=Cc1ccc2cc(NC(C)=O)oc2c1 + bromine, BrBr", "type": "reverse of the addition of bromine to the C=C bond", "heat_of_reaction_kcal_per_mol": 26.6}
{"reaction": "CC(=O)Nc1cc2ccc(C(C)Br)cc2o1 = C=Cc1ccc2cc(NC(C)=O)oc2c1 + hydrogen bromide, Br", "type": "reverse of the addition of hydrogen bromide to the C=C bond", "heat_of_reaction_kcal_per_mol": 16.3}
{"reaction": "C=Cc1ccc2cc(N)oc2c1 + acetic acid, CC(=O)O = C=Cc1ccc2cc(NC(C)=O)oc2c1 + water, O", "type": "reverse of the hydrolysis of the C(=O)-N bond", "heat_of_reaction_kcal_per_mol": -1.4}